Relaxed molecules: computed positions (Å); atoms in the order of the SMILES, hydrogens last

C#CCCCN(C)C:

Bonds of each atom but hydrogen, with their lengths:
C1: C2 1.21, H9 1.06
C2: C1 1.21, C3 1.46
C3: C2 1.46, C4 1.53, H10 1.09, H11 1.09
C4: C3 1.53, C5 1.52, H12 1.09, H13 1.09
C5: C4 1.52, N6 1.46, H14 1.09, H15 1.10
N6: C5 1.46, C7 1.45, C8 1.45
C7: N6 1.45, H16 1.09, H17 1.09, H18 1.10
C8: N6 1.45, H19 1.10, H20 1.09, H21 1.09

Triple bond: C1#C2

C1: at (2.34, 2.33, 1.23)
C2: at (1.74, 1.31, 1.48)
C3: at (0.98, 0.10, 1.78)
C4: at (-0.50, 0.25, 1.43)
C5: at (-0.73, 0.47, -0.06)
N6: at (-0.19, -0.60, -0.89)
C7: at (-0.98, -1.81, -0.76)
C8: at (-0.15, -0.19, -2.28)
H9: at (2.89, 3.21, 1.01)
H10: at (1.40, -0.73, 1.21)
H11: at (1.09, -0.13, 2.84)
H12: at (-0.92, 1.10, 1.97)
H13: at (-1.03, -0.64, 1.77)
H14: at (-0.22, 1.39, -0.35)
H15: at (-1.80, 0.62, -0.25)
H16: at (-0.95, -2.18, 0.27)
H17: at (-0.56, -2.59, -1.40)
H18: at (-2.03, -1.66, -1.04)
H19: at (-1.15, 0.04, -2.68)
H20: at (0.29, -0.98, -2.88)
H21: at (0.47, 0.70, -2.38)

N#CCNC(=S)NCl:

Bonds of each atom but hydrogen, with their lengths:
N1: C2 1.16
C2: N1 1.16, C3 1.46
C3: C2 1.46, N4 1.45, H9 1.09, H10 1.09
N4: C3 1.45, C5 1.34, H11 1.01
C5: N4 1.34, S6 1.66, N7 1.38
S6: C5 1.66
N7: C5 1.38, Cl8 1.73, H12 1.00
Cl8: N7 1.73

Double bond: C5=S6
Triple bond: N1#C2

N1: at (-2.77, 2.10, -0.43)
C2: at (-1.89, 1.57, 0.10)
C3: at (-0.77, 0.90, 0.76)
N4: at (-0.07, 0.08, -0.21)
C5: at (0.97, -0.68, 0.16)
S6: at (1.55, -0.80, 1.71)
N7: at (1.64, -1.34, -0.85)
Cl8: at (0.80, -1.72, -2.31)
H9: at (-1.14, 0.28, 1.58)
H10: at (-0.10, 1.64, 1.19)
H11: at (-0.37, 0.09, -1.17)
H12: at (2.15, -2.14, -0.52)

OCC[C@@H](O)[C@@H](O)C1CCC1:

Bonds of each atom but hydrogen, with their lengths:
O1: C2 1.41, H12 0.97
C2: O1 1.41, C3 1.52, H13 1.09, H14 1.10
C3: C2 1.52, C4 1.52, H15 1.09, H16 1.09
C4: C3 1.52, O5 1.43, C6 1.52, H17 1.09
O5: C4 1.43, H18 0.96
C6: C4 1.52, O7 1.43, C8 1.51, H19 1.10
O7: C6 1.43, H20 0.96
C8: C6 1.51, C9 1.54, C11 1.55, H21 1.09
C9: C8 1.54, C10 1.54, H22 1.09, H23 1.09
C10: C9 1.54, C11 1.55, H24 1.09, H25 1.08
C11: C8 1.55, C10 1.55, H26 1.09, H27 1.09

C4 [C@@H]: H17, O5, C6 clockwise seen from C3
C6 [C@@H]: H19, O7, C8 clockwise seen from C4

O1: at (1.26, 2.23, 3.21)
C2: at (1.88, 1.33, 2.32)
C3: at (1.12, 1.16, 1.01)
C4: at (-0.20, 0.42, 1.19)
O5: at (-1.04, 1.08, 2.14)
C6: at (-0.99, 0.23, -0.10)
O7: at (-1.39, 1.54, -0.50)
C8: at (-0.24, -0.49, -1.19)
C9: at (0.18, -1.95, -0.94)
C10: at (-0.18, -2.26, -2.41)
C11: at (-1.05, -0.98, -2.42)
H12: at (0.33, 1.97, 3.25)
H13: at (2.87, 1.73, 2.12)
H14: at (2.00, 0.34, 2.79)
H15: at (1.75, 0.60, 0.32)
H16: at (0.93, 2.14, 0.56)
H17: at (0.00, -0.57, 1.61)
H18: at (-1.47, 1.79, 1.66)
H19: at (-1.88, -0.36, 0.16)
H20: at (-2.03, 1.46, -1.21)
H21: at (0.61, 0.11, -1.52)
H22: at (1.20, -2.15, -0.61)
H23: at (-0.52, -2.44, -0.26)
H24: at (-0.67, -3.21, -2.63)
H25: at (0.68, -2.15, -3.06)
H26: at (-1.05, -0.37, -3.32)
H27: at (-2.08, -1.20, -2.14)

N#CCC1=C[C@@H](c2ccc(Cl)cc2)C1:

Bonds of each atom but hydrogen, with their lengths:
N1: C2 1.15
C2: N1 1.15, C3 1.46
C3: C2 1.46, C4 1.49, H15 1.09, H16 1.09
C4: C3 1.49, C5 1.34, C14 1.51
C5: C4 1.34, C6 1.52, H17 1.09
C6: C5 1.52, C7 1.49, C14 1.58, H18 1.09
C7: C6 1.49, C8 1.40, C13 1.40
C8: C7 1.40, C9 1.39, H19 1.08
C9: C8 1.39, C10 1.39, H20 1.08
C10: C9 1.39, Cl11 1.73, C12 1.39
Cl11: C10 1.73
C12: C10 1.39, C13 1.39, H21 1.08
C13: C7 1.40, C12 1.39, H22 1.08
C14: C4 1.51, C6 1.58, H23 1.09, H24 1.09

Double bond: C4=C5
Triple bond: N1#C2
Aromatic bonds: C7:C8, C7:C13, C8:C9, C9:C10, C10:C12, C12:C13

C6 [C@@H]: H18, C7, C14 clockwise seen from C5

N1: at (0.79, -1.93, 4.59)
C2: at (0.56, -0.90, 4.13)
C3: at (0.28, 0.40, 3.52)
C4: at (0.58, 0.39, 2.06)
C5: at (1.09, -0.51, 1.21)
C6: at (1.04, 0.42, 0.01)
C7: at (0.19, 0.02, -1.15)
C8: at (0.57, 0.33, -2.46)
C9: at (-0.23, -0.01, -3.54)
C10: at (-1.43, -0.67, -3.32)
Cl11: at (-2.42, -1.11, -4.67)
C12: at (-1.83, -1.00, -2.03)
C13: at (-1.02, -0.65, -0.96)
C14: at (0.42, 1.47, 1.01)
H15: at (0.87, 1.17, 4.02)
H16: at (-0.77, 0.65, 3.69)
H17: at (1.42, -1.54, 1.32)
H18: at (2.03, 0.72, -0.34)
H19: at (1.50, 0.85, -2.63)
H20: at (0.07, 0.24, -4.55)
H21: at (-2.76, -1.52, -1.88)
H22: at (-1.33, -0.92, 0.04)
H23: at (-0.61, 1.74, 0.77)
H24: at (1.01, 2.37, 1.16)